**Bond lengths and angles, calculated (isolated molecules, atoms numbered as in the SMILES, hydrogens last)**

N[C@H]1CCC[C@H]2N[C@H](B(O)O)O[C@@]12C[C@H](O)C(=O)O

| bond | length (Å) |
| --- | --- |
| N1-C2 | 1.463 |
| C2-C3 | 1.524 |
| C3-C4 | 1.521 |
| C4-C5 | 1.520 |
| C5-C6 | 1.525 |
| C6-N7 | 1.469 |
| N7-C8 | 1.454 |
| C8-B9 | 1.589 |
| B9-O10 | 1.357 |
| B9-O11 | 1.356 |
| C8-O12 | 1.465 |
| O12-C13 | 1.439 |
| C13-C14 | 1.543 |
| C14-C15 | 1.529 |
| C15-O16 | 1.407 |
| C15-C17 | 1.512 |
| C17=O18 | 1.205 |
| C17-O19 | 1.338 |
| C13-C2 | 1.533 |
| C13-C6 | 1.542 |
| N1-H20 | 1.012 |
| N1-H21 | 1.013 |
| C2-H22 | 1.091 |
| C3-H23 | 1.092 |
| C3-H24 | 1.094 |
| C4-H25 | 1.094 |
| C4-H26 | 1.090 |
| C5-H27 | 1.092 |
| C5-H28 | 1.090 |
| C6-H29 | 1.089 |
| N7-H30 | 1.012 |
| C8-H31 | 1.094 |
| O10-H32 | 0.960 |
| O11-H33 | 0.965 |
| C14-H34 | 1.091 |
| C14-H35 | 1.091 |
| C15-H36 | 1.095 |
| O16-H37 | 0.966 |
| O19-H38 | 0.966 |

| angle | value (degrees) |
| --- | --- |
| N1-C2-C3 | 113.9 |
| N1-C2-C13 | 108.4 |
| C3-C2-C13 | 112.6 |
| C2-C3-C4 | 111.1 |
| C3-C4-C5 | 109.0 |
| C4-C5-C6 | 112.0 |
| C5-C6-N7 | 109.4 |
| C5-C6-C13 | 113.9 |
| N7-C6-C13 | 102.4 |
| C6-N7-C8 | 103.9 |
| N7-C8-B9 | 114.9 |
| N7-C8-O12 | 107.5 |
| B9-C8-O12 | 108.6 |
| C8-B9-O10 | 119.9 |

N[C@H]1CCC[C@@H]2N[C@H](B(O)O)O[C@]12C[C@@H](O)C(=O)O

| bond | length (Å) |
| --- | --- |
| N1-C2 | 1.462 |
| C2-C3 | 1.523 |
| C3-C4 | 1.537 |
| C4-C5 | 1.535 |
| C5-C6 | 1.515 |
| C6-N7 | 1.470 |
| N7-C8 | 1.445 |
| C8-B9 | 1.589 |
| B9-O10 | 1.357 |
| B9-O11 | 1.353 |
| C8-O12 | 1.440 |
| O12-C13 | 1.437 |
| C13-C14 | 1.528 |
| C14-C15 | 1.526 |
| C15-O16 | 1.409 |
| C15-C17 | 1.515 |
| C17=O18 | 1.205 |
| C17-O19 | 1.338 |
| C13-C2 | 1.539 |
| C13-C6 | 1.568 |
| N1-H20 | 1.012 |
| N1-H21 | 1.013 |
| C2-H22 | 1.095 |
| C3-H23 | 1.092 |
| C3-H24 | 1.091 |
| C4-H25 | 1.091 |
| C4-H26 | 1.089 |
| C5-H27 | 1.088 |
| C5-H28 | 1.090 |
| C6-H29 | 1.093 |
| N7-H30 | 1.015 |
| C8-H31 | 1.100 |
| O10-H32 | 0.959 |
| O11-H33 | 0.962 |
| C14-H34 | 1.092 |
| C14-H35 | 1.091 |
| C15-H36 | 1.095 |
| O16-H37 | 0.966 |
| O19-H38 | 0.966 |

| angle | value (degrees) |
| --- | --- |
| N1-C2-C3 | 110.2 |
| N1-C2-C13 | 110.7 |
| C3-C2-C13 | 109.6 |
| C2-C3-C4 | 113.3 |
| C3-C4-C5 | 112.9 |
| C4-C5-C6 | 113.0 |
| C5-C6-N7 | 113.3 |
| C5-C6-C13 | 113.9 |
| N7-C6-C13 | 105.0 |
| C6-N7-C8 | 102.7 |
| N7-C8-B9 | 115.7 |
| N7-C8-O12 | 106.1 |
| B9-C8-O12 | 109.1 |
| C8-B9-O10 | 121.5 |

N[C@H]1CCC[C@@H]2S[C@H]2[C@H]1OC(F)(F)F

| bond | length (Å) |
| --- | --- |
| N1-C2 | 1.455 |
| C2-C3 | 1.551 |
| C3-C4 | 1.547 |
| C4-C5 | 1.551 |
| C5-C6 | 1.501 |
| C6-S7 | 1.813 |
| S7-C8 | 1.800 |
| C8-C9 | 1.503 |
| C9-O10 | 1.440 |
| O10-C11 | 1.342 |
| C11-F12 | 1.332 |
| C11-F13 | 1.337 |
| C11-F14 | 1.322 |
| C9-C2 | 1.538 |
| C8-C6 | 1.476 |
| N1-H15 | 1.012 |
| N1-H16 | 1.011 |
| C2-H17 | 1.095 |
| C3-H18 | 1.093 |
| C3-H19 | 1.092 |
| C4-H20 | 1.093 |
| C4-H21 | 1.090 |
| C5-H22 | 1.090 |
| C5-H23 | 1.089 |
| C6-H24 | 1.082 |
| C8-H25 | 1.085 |
| C9-H26 | 1.088 |

| angle | value (degrees) |
| --- | --- |
| N1-C2-C3 | 113.9 |
| N1-C2-C9 | 107.4 |
| C3-C2-C9 | 115.5 |
| C2-C3-C4 | 117.7 |
| C3-C4-C5 | 116.6 |
| C4-C5-C6 | 106.5 |
| C5-C6-S7 | 130.3 |
| C5-C6-C8 | 115.2 |
| S7-C6-C8 | 65.4 |
| C6-S7-C8 | 48.2 |
| S7-C8-C9 | 130.9 |
| S7-C8-C6 | 66.3 |
| C9-C8-C6 | 115.1 |
| C8-C9-O10 | 110.5 |